Calculated electron affinities of radicals (isolated molecules, 298.15 K, from a machine-learned potential, ±0.5 kcal/mol):

{"radical": "[O]CC1CSCS1", "anion": "[O-]CC1CSCS1", "electron_affinity_kcal_per_mol": 53.1}
{"radical": "CSc1ccc(OP([O])(=O)O)o1", "anion": "CSc1ccc(OP(=O)([O-])O)o1", "electron_affinity_kcal_per_mol": 84.9}
{"radical": "[C]#CCC(=O)OCC(N)=O", "anion": "[C-]#CCC(=O)OCC(N)=O", "electron_affinity_kcal_per_mol": 88.7}
{"radical": "C#C[CH]C(=O)OCC(N)=O", "anion": "C#C[CH-]C(=O)OCC(N)=O", "electron_affinity_kcal_per_mol": 58.3}
{"radical": "C#CCC(=O)O[CH]C(N)=O", "anion": "C#CCC(=O)O[CH-]C(N)=O", "electron_affinity_kcal_per_mol": 39.9}
{"radical": "C#CCC(=O)OCC([NH])=O", "anion": "C#CCC(=O)OCC([NH-])=O", "electron_affinity_kcal_per_mol": 77.0}